Distorted molecules, calculated positions (Å) and forces (kJ/mol/Å, ±0.9). Atoms in the order of the SMILES, hydrogens last

## C=C(C)F

Energy above the relaxed shape: 428.4 kJ/mol

9
positions, forces
C -0.259 1.151 0.452 1226.8 -99.9 660.1
C 0.539 0.047 0.358 -2295.5 171.0 -1098.3
C -0.033 -1.082 -0.635 389.1 -12.1 170.5
F 1.522 0.038 0.811 2021.5 -177.3 898.4
H 0.288 1.995 1.315 -150.5 -226.1 -258.3
H -1.067 1.463 0.220 -980.8 269.0 -338.1
H -0.909 -0.770 -1.117 -108.1 39.3 -34.7
H -0.104 -2.043 -0.113 -44.1 21.1 -1.9
H 0.786 -1.259 -1.364 -58.5 15.0 2.3

## COCCC(C)(C)C

Energy above the relaxed shape: 26.5 kJ/mol

24
positions, forces
C 1.404 -1.055 3.230 -1.9 -1.7 2.4
O 0.737 -0.063 2.490 -1.3 2.8 -0.8
C 0.538 -0.463 1.150 3.6 -4.9 0.1
C -0.186 0.655 0.433 -6.9 -5.7 0.5
C -0.489 0.413 -1.052 -3.1 100.6 -12.3
C -1.436 -0.720 -1.262 230.1 -370.4 121.0
C 0.801 0.227 -1.850 -8.6 -10.7 -4.5
C -1.222 1.644 -1.583 19.4 39.4 3.8
H 0.832 -1.989 3.246 1.2 1.2 0.3
H 1.513 -0.687 4.247 0.1 -0.4 -1.5
H 2.395 -1.262 2.815 1.1 -0.3 -0.8
H -0.045 -1.392 1.129 0.0 0.7 -1.0
H 1.508 -0.671 0.682 -2.0 0.2 1.0
H 0.417 1.562 0.530 -0.7 -0.5 -2.7
H -1.124 0.843 0.961 0.8 0.2 0.1
H -1.685 -0.910 -2.278 -37.8 24.4 -86.0
H -2.290 -0.723 -0.631 -84.7 39.3 36.4
H -0.875 -1.732 -0.950 -106.3 180.7 -57.2
H 0.579 0.160 -2.916 0.7 -0.2 1.0
H 1.326 -0.684 -1.565 -0.9 -0.5 0.6
H 1.476 1.071 -1.699 -2.7 0.4 1.6
H -1.453 1.528 -2.643 0.6 -1.1 -0.2
H -0.612 2.540 -1.464 -2.5 6.7 -2.2
H -2.160 1.799 -1.047 2.0 -0.5 0.2